## Electron affinities of radicals (computed, gas phase, 298.15 K, from a machine-learned potential, ±0.6 kcal/mol)

| radical | anion | electron affinity (kcal/mol) |
| --- | --- | --- |
| [C]#CCCC=C=CC(N)=O | [C-]#CCCC=C=CC(N)=O | 84.1 |
| C#CCCC=C=CC([NH])=O | C#CCCC=C=CC([NH-])=O | 70.0 |
| [CH2]C(=O)CC1COC(=O)C1c1cccs1 | [CH2-]C(=O)CC1COC(=O)C1c1cccs1 | 56.7 |
| CC(=O)[CH]C1COC(=O)C1c1cccs1 | CC(=O)[CH-]C1COC(=O)C1c1cccs1 | 60.8 |
| CC(=O)CC1COC(=O)[C]1c1cccs1 | CC(=O)CC1COC(=O)[C-]1c1cccs1 | 47.6 |